Enthalpies of homolysis, calculated (isolated molecules, 298.15 K, some bonds left out, ±2 kJ/mol):

**CC(C)C1CCCC(C(=O)O)O1**

bond: radicals formed, enthalpy of homolysis (kJ/mol)
C-C: isopropyl radical (C[CH]C) + O=C(O)C1CCC[CH]O1, 365
C-C: methyl radical ([CH3]) + C[CH]C1CCCC(C(=O)O)O1, 372
C-C: CC(C)C1CCC[CH]O1 + O=[C]O, 372
C-H: CC(C)[C]1CCCC(C(=O)O)O1 + hydrogen atom ([H]), 402
C-H: C[C](C)C1CCCC(C(=O)O)O1 + hydrogen atom ([H]), 408
C-H: CC(C)C1C[CH]CC(C(=O)O)O1 + hydrogen atom ([H]), 415
C-H: CC(C)C1[CH]CCC(C(=O)O)O1 + hydrogen atom ([H]), 420
C-H: CC(C)C1CC[CH]C(C(=O)O)O1 + hydrogen atom ([H]), 421
C-H: [CH2]C(C)C1CCCC(C(=O)O)O1 + hydrogen atom ([H]), 426
C-O: CC(C)C1CCCC([C]=O)O1 + hydroxyl radical ([OH]), 459
O-H: CC(C)C1CCCC(C([O])=O)O1 + hydrogen atom ([H]), 465

**COC1CCCC(S)N1**

C-S: COC1CCC[CH]N1 + sulfanyl radical ([SH]), 301
C-O: methyl radical ([CH3]) + [O]C1CCCC(S)N1, 355
C-O: methoxy radical (C[O]) + SC1CCC[CH]N1, 356
S-H: COC1CCCC([S])N1 + hydrogen atom ([H]), 369
C-H: COC1CCC[C](S)N1 + hydrogen atom ([H]), 375
C-H: CO[C]1CCCC(S)N1 + hydrogen atom ([H]), 398
C-H: [CH2]OC1CCCC(S)N1 + hydrogen atom ([H]), 400
N-H: COC1CCCC(S)[N]1 + hydrogen atom ([H]), 412
C-H: COC1C[CH]CC(S)N1 + hydrogen atom ([H]), 416
C-H: COC1CC[CH]C(S)N1 + hydrogen atom ([H]), 422
C-H: COC1[CH]CCC(S)N1 + hydrogen atom ([H]), 425

**Cc1nnnn1C(N)=O**

C-H: [CH2]c1nnnn1C(N)=O + hydrogen atom ([H]), 393
C-N: CC1=NN=N[N]1 + N[C]=O, 409
C-N: Cc1nnnn1[C]=O + amino radical ([NH2]), 452
C-C: methyl radical ([CH3]) + NC(=O)n1[c]nnn1, 492
N-H: Cc1nnnn1C([NH])=O + hydrogen atom ([H]), 493

**COc1cccc(C(=O)CC(C)C)c1**

C-O: methyl radical ([CH3]) + CC(C)CC(=O)c1cccc([O])c1, 277
C-C: [CH2]C(=O)c1cccc(OC)c1 + isopropyl radical (C[CH]C), 346
C-C: COc1cccc([C]=O)c1 + [CH2]C(C)C, 354
C-C: C[CH]CC(=O)c1cccc(OC)c1 + methyl radical ([CH3]), 370
C-H: COc1cccc(C(=O)[CH]C(C)C)c1 + hydrogen atom ([H]), 385
C-H: COc1cccc(C(=O)C[C](C)C)c1 + hydrogen atom ([H]), 404
C-H: [CH2]Oc1cccc(C(=O)CC(C)C)c1 + hydrogen atom ([H]), 411
C-C: COc1c[c]ccc1 + CC(C)C[C]=O, 411
C-H: [CH2]C(C)CC(=O)c1cccc(OC)c1 + hydrogen atom ([H]), 426
C-O: methoxy radical (C[O]) + CC(C)CC(=O)c1c[c]ccc1, 429
C-H: COc1[c]c(C(=O)CC(C)C)ccc1 + hydrogen atom ([H]), 471
C-H: COc1cc[c]c(C(=O)CC(C)C)c1 + hydrogen atom ([H]), 471
C-H: COc1c[c]cc(C(=O)CC(C)C)c1 + hydrogen atom ([H]), 472
C-H: COc1[c]ccc(C(=O)CC(C)C)c1 + hydrogen atom ([H]), 475

**CC(=O)NC=CBr**

C-N: acetyl radical (C[C]=O) + [NH]C=CBr, 348
C-Br: [CH]=CNC(C)=O + bromine atom ([Br]), 349
C-C: methyl radical ([CH3]) + O=[C]NC=CBr, 377
N-H: CC(=O)[N]C=CBr + hydrogen atom ([H]), 402
C-H: [CH2]C(=O)NC=CBr + hydrogen atom ([H]), 410
C-H: CC(=O)N[C]=CBr + hydrogen atom ([H]), 458
C-N: CC([NH])=O + [CH]=CBr, 465
C-H: CC(=O)NC=[C]Br + hydrogen atom ([H]), 472

**CS(=O)CC(O)C(O)CCO**

C-S: methyl radical ([CH3]) + O=[S]CC(O)C(O)CCO, 235
C-S: C[S]=O + [CH2]C(O)C(O)CCO, 242
C-C: CS(=O)C[CH]O + O[CH]CCO, 341
C-C: [CH2]C(O)C(O)CS(C)=O + [CH2]O, 371
C-C: CS(=O)CC(O)[CH]O + [CH2]CO, 372
C-C: [CH2]S(C)=O + O[CH]C(O)CCO, 374
C-H: CS(=O)C[C](O)C(O)CCO + hydrogen atom ([H]), 381
C-H: CS(=O)CC(O)C(O)C[CH]O + hydrogen atom ([H]), 391
C-H: CS(=O)CC(O)[C](O)CCO + hydrogen atom ([H]), 393
C-O: CS(=O)C[CH]C(O)CCO + hydroxyl radical ([OH]), 399
C-O: [CH2]CC(O)C(O)CS(C)=O + hydroxyl radical ([OH]), 403
C-O: CS(=O)CC(O)[CH]CCO + hydroxyl radical ([OH]), 407
C-H: CS(=O)[CH]C(O)C(O)CCO + hydrogen atom ([H]), 419
C-H: CS(=O)CC(O)C(O)[CH]CO + hydrogen atom ([H]), 423
C-H: [CH2]S(=O)CC(O)C(O)CCO + hydrogen atom ([H]), 430
O-H: CS(=O)CC(O)C(O)CC[O] + hydrogen atom ([H]), 442
O-H: CS(=O)CC([O])C(O)CCO + hydrogen atom ([H]), 460
O-H: CS(=O)CC(O)C([O])CCO + hydrogen atom ([H]), 462

**CCCCC(C)O[N+](=O)[O-]**

N-O: CCCCC(C)[O] + O=[N+][O-], 179
C-O: C[CH]CCCC + [O][N+](=O)[O-], 355
C-C: ethyl radical ([CH2]C) + [CH2]CC(C)O[N+](=O)[O-], 372
C-C: methyl radical ([CH3]) + [CH2]CCC(C)O[N+](=O)[O-], 374
C-C: [CH2]CC + [CH2]C(C)O[N+](=O)[O-], 378
C-H: C[CH]CCC(C)O[N+](=O)[O-] + hydrogen atom ([H]), 414
C-H: CC[CH]CC(C)O[N+](=O)[O-] + hydrogen atom ([H]), 415
C-H: CCC[CH]C(C)O[N+](=O)[O-] + hydrogen atom ([H]), 418
C-H: [CH2]CCCC(C)O[N+](=O)[O-] + hydrogen atom ([H]), 425
C-H: [CH2]C(CCCC)O[N+](=O)[O-] + hydrogen atom ([H]), 431